Computed enthalpies of isomers of C5H10ClNO (gas phase, 298.15 K, ±0.18 kcal/mol):

isomer,relative enthalpy (kcal/mol)
CO[C@H]1CNC[C@@H]1Cl,0.0
CO[C@H]1CNC[C@H]1Cl,3.7